Reaction enthalpies from bond strengths, calculated (gas phase, 298.15 K, bond dissociation enthalpies in kcal/mol, ±0.5 kcal/mol)

[N-]=[N+]=CCC(=O)O + methane (C) -> CCC=[N+]=[N-] + formic acid (O=CO); broken C-C in [N-]=[N+]=CCC(=O)O 73.1, C-H in methane (C) 104.7; formed C-C in CCC=[N+]=[N-] 71.2, C-H in formic acid (O=CO) 98.4; ΔH 177.8 - 169.6 = 8.2 kcal/mol